Computed effects of one substituent (isolated molecules):

Length of the C-C bond:

| substituent | molecule | length of the C-C bond (Å) |
| --- | --- | --- |
| H | CC(=O)NCc1ccc(N)cc1 | 1.509 |
| tert-butyl | CC(C)(C)CC(=O)NCc1ccc(N)cc1 | 1.511 |
| ethyl | CCCC(=O)NCc1ccc(N)cc1 | 1.516 |
| cyclopropyl | Nc1ccc(CNC(=O)CC2CC2)cc1 | 1.519 |
| dimethylamino | CN(C)CC(=O)NCc1ccc(N)cc1 | 1.522 |

| substituent | molecule | length of the C-C bond (Å) |
| --- | --- | --- |
| carboxy | O=C(O)CCC(=O)C(=O)O | 1.497 |
| bromo | O=C(O)CCC(=O)Br | 1.503 |
| hydroxy | O=C(O)CCC(=O)O | 1.504 |
| methylthio | CSC(=O)CCC(=O)O | 1.515 |
| dimethylphosphino | CP(C)C(=O)CCC(=O)O | 1.521 |

Length of the C-N bond:

| substituent | molecule | length of the C-N bond (Å) |
| --- | --- | --- |
| bromo | O=S(=O)(CBr)NCBr | 1.416 |
| fluoro | O=S(=O)(CBr)NCF | 1.419 |
| acetyl | CC(=O)CNS(=O)(=O)CBr | 1.448 |
| H | CNS(=O)(=O)CBr | 1.460 |
| acetamido | CC(=O)NCNS(=O)(=O)CBr | 1.460 |